Proton affinity by substituent (computed, gas phase, 298.15 K, from a machine-learned potential, ±0.5 kcal/mol)

substituent	molecule	product	proton affinity (kcal/mol)
H	COCNC(=O)c1ccccc1	COCNC(=[OH+])c1ccccc1	214.9
tert-butyl	COC(NC(=O)c1ccccc1)C(C)(C)C	COC(NC(=[OH+])c1ccccc1)C(C)(C)C	219.1
methylsulfonyl	COC(NC(=O)c1ccccc1)S(C)(=O)=O	COC(NC(=[OH+])c1ccccc1)S(C)(=O)=O	217.1
dimethylamino	COC(NC(=O)c1ccccc1)N(C)C	COC(NC(=[OH+])c1ccccc1)N(C)C	224.0
nitro	COC(NC(=O)c1ccccc1)[N+](=O)[O-]	COC(NC(=[OH+])c1ccccc1)[N+](=O)[O-]	210.9